Vibrations, computed (gas phase, harmonic):

NS(=O)(=O)[C@@H]1NC[C@@H]2C[C@@H](NNCO)CC[C@H]2N1, C9H21N5O3S:

Vibrational wavenumbers, cm⁻¹: 24, 39, 56, 71, 95, 109, 114, 170, 185, 214, 224, 239, 268, 298, 303, 313, 337, 368, 384, 407, 435, 442, 470, 481, 513, 523, 526, 569, 582, 601, 629, 705, 740, 762, 778, 805, 826, 854, 876, 889, 911, 921, 954, 979, 990, 1012, 1035, 1051, 1068, 1083, 1102, 1114, 1128, 1132, 1147, 1154, 1166, 1185, 1192, 1204, 1208, 1246, 1262, 1284, 1287, 1303, 1319, 1329, 1339, 1352, 1356, 1378, 1391, 1392, 1395, 1399, 1403, 1416, 1419, 1425, 1484, 1489, 1492, 1494, 1501, 1505, 1506, 1509, 1520, 1594, 2988, 3011, 3020, 3027, 3040, 3053, 3060, 3064, 3066, 3073, 3079, 3093, 3114, 3133, 3485, 3490, 3515, 3531, 3533, 3648, 3830
Zero-point energy: 212.4 kcal/mol
Entropy at 298.15 K (vibrations below 60 cm^-1 counted as 60): 566.5 J/(mol K)
Rotational constants (GHz): 0.797, 0.177, 0.169

NS(=O)(=O)[C@@H]1NC[C@@H]2C[C@H](NNCO)CC[C@@H]2N1, C9H21N5O3S:

Vibrational wavenumbers, cm⁻¹: 18, 45, 52, 75, 93, 111, 119, 151, 178, 193, 226, 234, 271, 277, 329, 336, 355, 375, 385, 406, 420, 438, 473, 494, 504, 537, 559, 578, 601, 616, 617, 697, 784, 787, 815, 832, 843, 869, 902, 905, 920, 943, 955, 978, 994, 1029, 1035, 1039, 1059, 1065, 1087, 1106, 1119, 1123, 1142, 1150, 1162, 1181, 1188, 1197, 1213, 1242, 1256, 1269, 1279, 1291, 1308, 1319, 1343, 1347, 1364, 1375, 1379, 1388, 1389, 1395, 1398, 1403, 1414, 1419, 1473, 1482, 1491, 1492, 1497, 1503, 1505, 1509, 1537, 1586, 2937, 2956, 2983, 3015, 3033, 3038, 3048, 3051, 3067, 3077, 3091, 3098, 3104, 3135, 3454, 3472, 3492, 3510, 3547, 3665, 3834
Zero-point energy: 212.2 kcal/mol
Entropy at 298.15 K (vibrations below 60 cm^-1 counted as 60): 566.3 J/(mol K)
Rotational constants (GHz): 0.619, 0.196, 0.176